## Conformers, calculated (isolated molecules, atoms numbered as in the SMILES, hydrogens last, from a machine-learned potential, ±0.004 eV)

### COC(=O)/C(=N/O)[C@@]1(NN)C[C@H](C)CCN(C)S1

conformer: shape | ΔE (eV)
1: C1-O2-C3-O4 4°; O2-C3-C5-N6 33°; C5-N6-O7-H22 9°; C3-C5-C8-N9 150°; C5-C8-N9-N10 -62° | 0.000
2: C1-O2-C3-O4 -6°; O2-C3-C5-N6 98°; C5-N6-O7-H22 179°; C3-C5-C8-N9 131°; C5-C8-N9-N10 -51°; hydrogen bond N9-H···O7 2.22 Å | 0.109
3: C1-O2-C3-O4 2°; O2-C3-C5-N6 -82°; C5-N6-O7-H22 177°; C3-C5-C8-N9 118°; C5-C8-N9-N10 -53°; hydrogen bond N9-H···O7 2.27 Å | 0.122
4: C1-O2-C3-O4 -169°; O2-C3-C5-N6 49°; C5-N6-O7-H22 7°; C3-C5-C8-N9 154°; C5-C8-N9-N10 -62° | 0.252
5: C1-O2-C3-O4 -2°; O2-C3-C5-N6 -56°; C5-N6-O7-H22 -177°; C3-C5-C8-N9 -22°; C5-C8-N9-N10 -60°; hydrogen bond N9-H···O4 2.26 Å | 0.307

### COC(=O)/C(=N\O)[C@@]1(NN)C[C@H](C)CCN(C)S1

1: C1-O2-C3-O4 -1°; O2-C3-C5-N6 98°; C5-N6-O7-H22 178°; C3-C5-C8-N9 -38°; C5-C8-N9-N10 -63°; hydrogen bond N10-H···O4 2.26 Å | 0.000
2: C1-O2-C3-O4 -1°; O2-C3-C5-N6 -72°; C5-N6-O7-H22 180°; C3-C5-C8-N9 -48°; C5-C8-N9-N10 -56° | 0.149
3: C1-O2-C3-O4 -1°; O2-C3-C5-N6 100°; C5-N6-O7-H22 176°; C3-C5-C8-N9 -34°; C5-C8-N9-N10 178° | 0.184
4: C1-O2-C3-O4 -1°; O2-C3-C5-N6 72°; C5-N6-O7-H22 176°; C3-C5-C8-N9 -169°; C5-C8-N9-N10 -173° | 0.231
5: C1-O2-C3-O4 0°; O2-C3-C5-N6 -107°; C5-N6-O7-H22 -179°; C3-C5-C8-N9 158°; C5-C8-N9-N10 -63° | 0.272

### COC(=O)/C(=N/O)C1CCC1

1: C1-O2-C3-O4 2°; O2-C3-C5-N6 21°; C5-N6-O7-H15 179°; C3-C5-C8-C9 43° | 0.000
2: C1-O2-C3-O4 3°; O2-C3-C5-N6 30°; C5-N6-O7-H15 -180°; C3-C5-C8-C9 29° | 0.012
3: C1-O2-C3-O4 1°; O2-C3-C5-N6 -140°; C5-N6-O7-H15 180°; C3-C5-C8-C9 127° | 0.063
4: C1-O2-C3-O4 3°; O2-C3-C5-N6 45°; C5-N6-O7-H15 -178°; C3-C5-C8-C9 14° | 0.106

### COC(=O)/C(=N\O)C1CCC1

1: C1-O2-C3-O4 3°; O2-C3-C5-N6 80°; C5-N6-O7-H15 179°; C3-C5-C8-C9 46° | 0.000
2: C1-O2-C3-O4 3°; O2-C3-C5-N6 77°; C5-N6-O7-H15 178°; C3-C5-C8-C9 172° | 0.016
3: C1-O2-C3-O4 -3°; O2-C3-C5-N6 -86°; C5-N6-O7-H15 -179°; C3-C5-C8-C9 65° | 0.023
4: C1-O2-C3-O4 3°; O2-C3-C5-N6 87°; C5-N6-O7-H15 178°; C3-C5-C8-C9 53° | 0.047